Conformers, computed (isolated molecules, atoms numbered as in the SMILES, hydrogens last, ±0.1 kcal/mol):

**N#CC/C=C/[C@@H]1C[C@@H]1c1ccncc1**

| conformer | shape | ΔE (kcal/mol) |
| --- | --- | --- |
| 1 | C2-C3-C4-C5 -2°; C4-C5-C6-C7 -149°; C7-C8-C9-C10 -172° | 0.00 |
| 2 | C2-C3-C4-C5 -2°; C4-C5-C6-C7 -149°; C7-C8-C9-C10 32° | 0.19 |
| 3 | C2-C3-C4-C5 122°; C4-C5-C6-C7 -148°; C7-C8-C9-C10 37° | 0.50 |
| 4 | C2-C3-C4-C5 -121°; C4-C5-C6-C7 -146°; C7-C8-C9-C10 -149° | 0.52 |
| 5 | C2-C3-C4-C5 126°; C4-C5-C6-C7 -12°; C7-C8-C9-C10 -168° | 1.35 |

**N#CC/C=C/[C@@H]1C[C@H]1c1ccncc1**

| conformer | shape | ΔE (kcal/mol) |
| --- | --- | --- |
| 1 | C2-C3-C4-C5 119°; C4-C5-C6-C7 -150°; C7-C8-C9-C10 31° | 0.00 |
| 2 | C2-C3-C4-C5 123°; C4-C5-C6-C7 -19°; C7-C8-C9-C10 31° | 0.84 |
| 3 | C2-C3-C4-C5 -123°; C4-C5-C6-C7 93°; C7-C8-C9-C10 -147° | 1.40 |
| 4 | C2-C3-C4-C5 0°; C4-C5-C6-C7 93°; C7-C8-C9-C10 138° | 1.77 |

**N#CC/C=C\[C@@H]1C[C@H]1c1ccncc1**

| conformer | shape | ΔE (kcal/mol) |
| --- | --- | --- |
| 1 | C2-C3-C4-C5 -100°; C4-C5-C6-C7 131°; C7-C8-C9-C10 28° | 0.00 |
| 2 | C2-C3-C4-C5 108°; C4-C5-C6-C7 -49°; C7-C8-C9-C10 34° | 1.30 |
| 3 | C2-C3-C4-C5 122°; C4-C5-C6-C7 151°; C7-C8-C9-C10 32° | 1.38 |
| 4 | C2-C3-C4-C5 -117°; C4-C5-C6-C7 -60°; C7-C8-C9-C10 -148° | 1.95 |

**N#Cc1ccc(C(=O)CCC(=O)S)cc1**

| conformer | shape | ΔE (kcal/mol) |
| --- | --- | --- |
| 1 | C5-C6-C7-O8 -1°; C6-C7-C9-C10 -175°; C7-C9-C10-C11 68°; C9-C10-C11-O12 21°; C10-C11-S13-H22 -176° | 0.00 |
| 2 | C5-C6-C7-O8 -1°; C6-C7-C9-C10 -179°; C7-C9-C10-C11 -180°; C9-C10-C11-O12 3°; C10-C11-S13-H22 -180° | 0.61 |
| 3 | C5-C6-C7-O8 -25°; C6-C7-C9-C10 142°; C7-C9-C10-C11 -67°; C9-C10-C11-O12 -1°; C10-C11-S13-H22 -180° | 0.77 |